Calculated electron affinities of radicals (isolated molecules, 298.15 K, ±0.5 kcal/mol)

radical	anion	electron affinity (kcal/mol)
CC(=C=O)C[NH]	CC(=C=O)C[NH-]	29.8
C=CCC(O)[CH]C(=O)O	C=CCC(O)[CH-]C(=O)O	51.6
C=CCC(O)CC([O])=O	C=CCC(O)CC(=O)[O-]	91.0